## Geometry and vibrations of c1cc([C@H]2CC[C@@H](C3CCC3)CC2)ccn1, C15H21N (computed, isolated molecules, Å, at the energy minimum)

Vibrational wavenumbers, cm⁻¹: 30, 38, 61, 96, 124, 147, 165, 233, 254, 288, 307, 353, 385, 389, 403, 473, 491, 560, 564, 620, 672, 678, 761, 773, 790, 796, 818, 827, 861, 884, 904, 912, 927, 939, 946, 964, 980, 980, 1003, 1008, 1021, 1042, 1050, 1054, 1091, 1096, 1104, 1107, 1120, 1173, 1176, 1204, 1212, 1223, 1237, 1244, 1257, 1260, 1264, 1272, 1284, 1291, 1296, 1319, 1330, 1336, 1352, 1368, 1371, 1381, 1390, 1405, 1423, 1448, 1482, 1485, 1490, 1492, 1495, 1505, 1517, 1531, 1607, 1647, 3001, 3005, 3018, 3025, 3030, 3032, 3045, 3045, 3053, 3066, 3068, 3068, 3077, 3081, 3109, 3110, 3130, 3167, 3168, 3186, 3189
Zero-point energy: 870 kJ/mol
Entropy at 298.15 K (vibrations below 60 cm^-1 counted as 60): 494.3 J/(mol K)
Rotational constants (GHz): 1.287, 0.245, 0.232

37
C15H21N
H -0.399 -1.847 -1.692
H -0.601 -4.105 1.206
H 0.696 -2.321 0.469
H 2.756 0.904 -0.807
C 1.419 3.222 -0.016
C 1.241 -0.460 -1.457
H 1.596 4.822 -1.614
H 0.992 3.498 0.946
C -2.704 -3.978 1.616
H 1.184 -0.091 -2.484
H -4.644 -1.402 1.343
H 2.507 3.208 0.067
C 1.731 0.172 0.922
C 1.003 2.677 -2.054
H -0.378 0.386 1.349
H 1.979 -1.268 -1.453
C -0.109 -1.029 -1.030
H 0.440 -0.773 2.376
C 0.917 1.929 -0.703
H -2.791 -5.016 1.909
H 0.229 2.497 -2.797
H 2.492 -0.606 1.032
C -1.473 -3.464 1.221
C -0.061 -1.530 0.417
C 0.967 4.006 -1.268
H -0.133 1.772 -0.447
H -0.054 4.367 -1.157
C -3.728 -1.977 1.303
H -2.549 -0.328 0.619
C -1.373 -2.128 0.847
H 2.018 0.990 1.586
C 0.383 -0.400 1.352
H -0.885 -0.265 -1.119
H 1.981 2.518 -2.512
N -3.828 -3.260 1.663
C 1.725 0.657 -0.529
C -2.546 -1.375 0.895